**Electron affinities of radicals, computed (gas phase, 298.15 K, ±0.02 eV)**

radical	anion	electron affinity (eV)
COC(=O)[CH]OC(C)=N	COC(=O)[CH-]OC(C)=N	1.776